## Electron affinities of radicals (calculated, gas phase, 298.15 K, from a machine-learned potential, ±0.5 kcal/mol)

{"radical": "O=CC[CH]C(=O)[N+](=O)[O-]", "anion": "O=CC[CH-]C(=O)[N+](=O)[O-]", "electron_affinity_kcal_per_mol": 75.3}